Molecules relaxed and distorted: calculated positions (Å); atoms in the order of the SMILES, hydrogens last

**C[C@H](CF)OC(=O)CCCl**

Relaxed:
20
positions
C -0.588 -2.097 0.268
C 0.231 -1.101 1.062
C -0.147 -1.110 2.518
F 0.707 -0.301 3.243
O -0.029 0.238 0.594
C 0.637 0.607 -0.507
O 1.415 -0.096 -1.100
C 0.303 2.020 -0.916
C -0.006 2.086 -2.395
Cl -1.508 1.188 -2.760
H -0.392 -3.110 0.617
H -1.651 -1.886 0.377
H -0.324 -2.038 -0.784
H 1.297 -1.299 0.953
H -0.069 -2.124 2.912
H -1.162 -0.738 2.653
H -0.524 2.400 -0.322
H 1.187 2.630 -0.716
H 0.785 1.623 -2.976
H -0.163 3.109 -2.721

0.161 eV higher:
20
positions
C -0.588 -2.097 0.268
C 0.231 -1.101 1.062
C -0.147 -1.110 2.518
F 0.707 -0.301 3.243
O -0.029 0.238 0.594
C 0.637 0.607 -0.507
O 1.415 -0.096 -1.100
C 0.303 2.020 -0.916
C -0.006 2.086 -2.395
Cl -1.508 1.188 -2.760
H -0.392 -3.110 0.617
H -1.651 -1.886 0.377
H -0.324 -2.038 -0.784
H 1.297 -1.299 0.953
H -0.069 -2.124 2.912
H -1.162 -0.738 2.653
H -0.524 2.400 -0.322
H 1.187 2.630 -0.716
H 0.785 1.623 -2.976
H -0.179 3.210 -2.754

**O=C(/C=C\C1CC1)Cc1ccco1**

Relaxed:
25
positions
O 2.015 0.987 -0.167
C 0.805 1.038 -0.275
C -0.142 0.335 0.611
C 0.190 -0.492 1.618
C 1.524 -0.890 2.066
C 1.677 -2.299 2.605
C 1.707 -1.146 3.549
C 0.179 1.902 -1.368
C -0.903 1.222 -2.120
C -2.231 1.454 -2.277
C -2.730 0.401 -3.112
C -1.667 -0.387 -3.392
O -0.543 0.094 -2.797
H -1.192 0.502 0.411
H -0.629 -0.933 2.181
H 2.359 -0.474 1.531
H 0.797 -2.925 2.599
H 2.602 -2.805 2.381
H 2.653 -0.854 3.978
H 0.848 -0.989 4.184
H -0.244 2.791 -0.894
H 0.985 2.218 -2.028
H -2.783 2.274 -1.853
H -3.739 0.258 -3.456
H -1.543 -1.281 -3.974

1.523 eV higher:
25
positions
O 2.042 0.953 -0.188
C 0.787 1.042 -0.329
C -0.109 0.360 0.632
C 0.199 -0.545 1.604
C 1.533 -0.855 2.113
C 1.705 -2.323 2.580
C 1.699 -1.064 3.580
C 0.187 1.853 -1.359
C -0.886 1.211 -2.098
C -2.147 1.429 -2.269
C -2.689 0.362 -3.127
C -1.658 -0.364 -3.392
O -0.507 0.081 -2.850
H -1.206 0.530 0.460
H -0.664 -0.995 2.147
H 2.258 -0.513 1.525
H 0.834 -2.950 2.653
H 2.520 -2.839 2.331
H 2.705 -0.891 3.913
H 0.784 -1.042 4.191
H -0.235 2.759 -0.873
H 0.987 2.237 -2.086
H -2.774 2.332 -1.818
H -3.716 0.318 -3.450
H -1.485 -1.279 -3.947